Computed bond dissociation enthalpy by substituent (gas phase, 298.15 K, ±0.6 kcal/mol):

substituent,molecule,product,bond dissociation enthalpy (kcal/mol)
aminomethyl,CC(=O)COC(=O)c1cccc(CN)c1,CC(=O)CO[C]=O + NCc1c[c]ccc1,109.3
nitro,CC(=O)COC(=O)c1cccc([N+](=O)[O-])c1,CC(=O)CO[C]=O + O=[N+]([O-])c1c[c]ccc1,109.0
acetamido,CC(=O)COC(=O)c1cccc(NC(C)=O)c1,CC(=O)CO[C]=O + CC(=O)Nc1c[c]ccc1,109.3
fluoro,CC(=O)COC(=O)c1cccc(F)c1,CC(=O)CO[C]=O + Fc1c[c]ccc1,108.7
carboxy,CC(=O)COC(=O)c1cccc(C(=O)O)c1,CC(=O)CO[C]=O + O=C(O)c1c[c]ccc1,109.0
chloro,CC(=O)COC(=O)c1cccc(Cl)c1,CC(=O)CO[C]=O + Clc1c[c]ccc1,108.7
methyl,CC(=O)COC(=O)c1cccc(C)c1,CC(=O)CO[C]=O + Cc1c[c]ccc1,109.1
ethynyl,C#Cc1cccc(C(=O)OCC(C)=O)c1,C#Cc1c[c]ccc1 + CC(=O)CO[C]=O,108.9
mercapto,CC(=O)COC(=O)c1cccc(S)c1,CC(=O)CO[C]=O + Sc1c[c]ccc1,108.8
acetyl,CC(=O)COC(=O)c1cccc(C(C)=O)c1,CC(=O)CO[C]=O + CC(=O)c1c[c]ccc1,109.2
amino,CC(=O)COC(=O)c1cccc(N)c1,CC(=O)CO[C]=O + Nc1c[c]ccc1,109.2
dimethylamino,CC(=O)COC(=O)c1cccc(N(C)C)c1,CC(=O)CO[C]=O + CN(C)c1c[c]ccc1,109.5